**Electron affinities of radicals (calculated, gas phase, 298.15 K, ±0.02 eV)**

radical: anion, electron affinity (eV)
NCOC(=O)[C](O)S: NCOC(=O)[C-](O)S, 1.535
NCOC(=O)C(O)[S]: NCOC(=O)C(O)[S-], 2.720
CC(C)C1=N[N]N=C1: CC(C)c1cn[n-]n1, 3.299